## Reaction enthalpies from bond strengths, calculated (isolated molecules, 298.15 K, bond dissociation enthalpies in kcal/mol, ±0.5 kcal/mol)

CCCCCCCC(=O)OC + hydrogen, [H][H] -> CCCCCCCC(=O)O + methane, C
Broken: O-C in CCCCCCCC(=O)OC 87.4, H-H in hydrogen, [H][H] 104.1
Formed: O-H in CCCCCCCC(=O)O 108.8, C-H in methane, C 104.7
ΔH = 191.5 - 213.5 = -22.0 kcal/mol

OCCS + chloromethane, CCl -> methane, C + OCC(S)Cl
Broken: H-C in OCCS 94.4, C-Cl in chloromethane, CCl 83.6
Formed: H-C in methane, C 104.7, C-Cl in OCC(S)Cl 77.6
ΔH = 178.0 - 182.3 = -4.3 kcal/mol